Computed reaction enthalpies from bond strengths (gas phase, 298.15 K, bond dissociation enthalpies in kJ/mol, ±1.8 kJ/mol):

OCC1C=C1 + methane (C) → CC1C=C1 + methanol (CO)
Broken: C-C in OCC1C=C1 365.4, C-H in methane (C) 438.0
Formed: C-C in CC1C=C1 377.5, C-H in methanol (CO) 401.6
ΔH = 803.4 - 779.1 = 24.3 kJ/mol

OCCC1=CC1 + hydrogen fluoride (F) → OCF + CC1=CC1
Broken: C-C in OCCC1=CC1 299.7, F-H in hydrogen fluoride (F) 570.3
Formed: C-F in OCF 487.8, C-H in CC1=CC1 361.5
ΔH = 870.0 - 849.3 = 20.7 kJ/mol